# Tautomers (computed, gas phase, 298.15 K, ±2 kJ/mol)

| tautomer A | tautomer B | ΔH (A to B) (kJ/mol) | ΔG (A to B) (kJ/mol) | B at equilibrium (%) |
| --- | --- | --- | --- | --- |
| C=C(C)CC(=O)ON=CCN | C=C(C)C=C(O)ON=CCN | 76.2 | 78.9 | <1 |